## Bonds broken and formed (computed, isolated molecules, 298.15 K, bond dissociation enthalpies in kJ/mol, machine-learned potential, ±2 kJ/mol)

C=Cc1cn[nH]c1NCC + hydrogen chloride, Cl → chloromethane, CCl + C=Cc1cn[nH]c1NC: ΔH 39.5 kJ/mol
  broken: C-C in C=Cc1cn[nH]c1NCC 344.3, Cl-H in hydrogen chloride, Cl 431.1
  formed: C-Cl in chloromethane, CCl 349.7, C-H in C=Cc1cn[nH]c1NC 386.2

C=Cc1cnc(OCC)nc1C + hydrogen chloride, Cl → C=Cc1c(C)nc(OCC)nc1Cl + hydrogen, [H][H]: ΔH 61.2 kJ/mol
  broken: C-H in C=Cc1cnc(OCC)nc1C 443.1, Cl-H in hydrogen chloride, Cl 431.1
  formed: C-Cl in C=Cc1c(C)nc(OCC)nc1Cl 377.6, H-H in hydrogen, [H][H] 435.4